# Conformers of CO[C@](C)(N)C#N, computed (gas phase, atoms numbered as in the SMILES, hydrogens last, from a machine-learned potential, ±0.4 kJ/mol)

conformer: shape | relative energy (kJ/mol)
1: C1-O2-C3-C4 -178°; O2-C3-N5-H14 56° | 0.0
2: C1-O2-C3-C4 -175°; O2-C3-N5-H14 -163° | 4.7
3: C1-O2-C3-C4 57°; O2-C3-N5-H14 -66° | 9.2
4: C1-O2-C3-C4 -62°; O2-C3-N5-H14 -58° | 9.5
5: C1-O2-C3-C4 57°; O2-C3-N5-H14 74° | 12.7